## Conformers (computed, isolated molecules, atoms numbered as in the SMILES, hydrogens last, ±0.4 kJ/mol)

### c1ccc([C@@H]2C[C@@H](C3CC3)CO2)cc1

conformer: shape, relative energy (kJ/mol)
- 1: C3-C4-C5-C6 108°; C6-C7-C8-C9 -87°, 0.00
- 2: C3-C4-C5-C6 103°; C6-C7-C8-C9 -85°, 2.24
- 3: C3-C4-C5-C6 101°; C6-C7-C8-C9 89°, 3.38
- 4: C3-C4-C5-C6 110°; C6-C7-C8-C9 -32°, 5.16

### c1ccc([C@@H]2C[C@H](C3CC3)CO2)cc1

- 1: C3-C4-C5-C6 86°; C6-C7-C8-C9 89°, 0.00
- 2: C3-C4-C5-C6 90°; C6-C7-C8-C9 -42°, 4.07
- 3: C3-C4-C5-C6 117°; C6-C7-C8-C9 41°, 5.10
- 4: C3-C4-C5-C6 102°; C6-C7-C8-C9 -70°, 5.70

### c1ccc(C[C@@H]2C[C@@H](C3CC3)CO2)cc1

- 1: C3-C4-C5-C6 79°; C4-C5-C6-C7 52°; C7-C8-C9-C10 -88°, 0.00
- 2: C3-C4-C5-C6 75°; C4-C5-C6-C7 56°; C7-C8-C9-C10 -160°, 4.08
- 3: C3-C4-C5-C6 99°; C4-C5-C6-C7 -66°; C7-C8-C9-C10 -86°, 6.46

### c1ccc(C[C@@H]2C[C@H](C3CC3)CO2)cc1

- 1: C3-C4-C5-C6 -97°; C4-C5-C6-C7 57°; C7-C8-C9-C10 85°, 0.00
- 2: C3-C4-C5-C6 75°; C4-C5-C6-C7 56°; C7-C8-C9-C10 158°, 2.25
- 3: C3-C4-C5-C6 98°; C4-C5-C6-C7 -67°; C7-C8-C9-C10 158°, 4.47
- 4: C3-C4-C5-C6 76°; C4-C5-C6-C7 57°; C7-C8-C9-C10 27°, 4.56
- 5: C3-C4-C5-C6 -76°; C4-C5-C6-C7 -67°; C7-C8-C9-C10 84°, 5.75

### c1ccc(C[C@@H]2C[C@@H](c3ccccc3)CO2)cc1

- 1: C3-C4-C5-C6 79°; C4-C5-C6-C7 51°; C7-C8-C9-C10 57°, 0.00
- 2: C3-C4-C5-C6 79°; C4-C5-C6-C7 52°; C7-C8-C9-C10 -126°, 0.18
- 3: C3-C4-C5-C6 74°; C4-C5-C6-C7 55°; C7-C8-C9-C10 84°, 2.37
- 4: C3-C4-C5-C6 100°; C4-C5-C6-C7 -66°; C7-C8-C9-C10 88°, 4.44
- 5: C3-C4-C5-C6 -97°; C4-C5-C6-C7 53°; C7-C8-C9-C10 175°, 4.67

### c1ccc(C[C@@H]2C[C@H](c3ccccc3)CO2)cc1

- 1: C3-C4-C5-C6 79°; C4-C5-C6-C7 58°; C7-C8-C9-C10 124°, 0.00
- 2: C3-C4-C5-C6 -79°; C4-C5-C6-C7 -67°; C7-C8-C9-C10 121°, 5.76
- 3: C3-C4-C5-C6 -78°; C4-C5-C6-C7 -65°; C7-C8-C9-C10 124°, 5.76
- 4: C3-C4-C5-C6 73°; C4-C5-C6-C7 53°; C7-C8-C9-C10 175°, 6.56